## Bonds broken and formed, computed (isolated molecules, 298.15 K, bond dissociation enthalpies in kJ/mol, from a machine-learned potential, ±2 kJ/mol)

CCOC1CC2NCCC21O + ClCl -> CCOC1(Cl)CC2NCCC21O + Cl: ΔH -148 kJ/mol
  broken: C-H in CCOC1CC2NCCC21O 403, Cl-Cl in ClCl 242
  formed: C-Cl in CCOC1(Cl)CC2NCCC21O 362, H-Cl in Cl 431